**Bonds broken and formed, calculated (isolated molecules, 298.15 K, bond dissociation enthalpies in kcal/mol, from a machine-learned potential, ±0.6 kcal/mol)**

CC(C)c1cc(F)no1 + O (water) → CC(C)O (2-propanol) + Fc1ccon1; broken C-C in CC(C)c1cc(F)no1 110.8, O-H in O (water) 118.6; formed C-O in CC(C)O (2-propanol) 95.4, C-H in Fc1ccon1 118.9; ΔH 229.4 - 214.3 = 15.1 kcal/mol

O=CC(CS)c1ccc([N+](=O)[O-])cc1 + ClCl (chlorine) → O=CC(CS)c1ccc([N+](=O)[O-])c(Cl)c1 + Cl (hydrogen chloride); broken C-H in O=CC(CS)c1ccc([N+](=O)[O-])cc1 115.5, Cl-Cl in ClCl (chlorine) 57.8; formed C-Cl in O=CC(CS)c1ccc([N+](=O)[O-])c(Cl)c1 92.4, H-Cl in Cl (hydrogen chloride) 103.0; ΔH 173.3 - 195.4 = -22.1 kcal/mol